**Enthalpies of homolysis, computed (isolated molecules, 298.15 K, some bonds left out, from a machine-learned potential, ±0.02 eV)**

**COc1cc(C(N)=O)nc(OC)n1**

bond	radicals formed	enthalpy of homolysis (eV)
C-H	COc1[c]c(C(N)=O)nc(OC)n1 + [H] (hydrogen atom)	5.180
C-O	COc1cc(C(N)=O)n[c]n1 + C[O] (methoxy radical)	4.671
C-O	C[O] (methoxy radical) + COc1n[c]cc(C(N)=O)n1	4.633
C-N	COc1cc([C]=O)nc(OC)n1 + [NH2] (amino radical)	4.558
C-C	COc1c[c]nc(OC)n1 + N[C]=O	4.311
C-H	[CH2]Oc1cc(C(N)=O)nc(OC)n1 + [H] (hydrogen atom)	4.303
C-H	[CH2]Oc1nc(OC)cc(C(N)=O)n1 + [H] (hydrogen atom)	4.296
C-O	[CH3] (methyl radical) + COc1nc([O])cc(C(N)=O)n1	3.414
C-O	COc1cc(C(N)=O)nc([O])n1 + [CH3] (methyl radical)	3.380

**COc1cc(C=O)nc(C(C)C)n1**

bond	radicals formed	enthalpy of homolysis (eV)
C-H	COc1[c]c(C=O)nc(C(C)C)n1 + [H] (hydrogen atom)	5.109
C-O	C[O] (methoxy radical) + CC(C)c1n[c]cc(C=O)n1	4.604
C-H	[CH2]C(C)c1nc(C=O)cc(OC)n1 + [H] (hydrogen atom)	4.444
C-C	COc1cc(C=O)n[c]n1 + C[CH]C (isopropyl radical)	4.387
C-H	[CH2]Oc1cc(C=O)nc(C(C)C)n1 + [H] (hydrogen atom)	4.298
C-H	COc1cc([C]=O)nc(C(C)C)n1 + [H] (hydrogen atom)	4.061
C-C	COc1c[c]nc(C(C)C)n1 + [CH]=O (formyl radical)	4.033
C-H	COc1cc(C=O)nc([C](C)C)n1 + [H] (hydrogen atom)	3.717
C-O	[CH3] (methyl radical) + CC(C)c1nc([O])cc(C=O)n1	3.539
C-C	C[CH]c1nc(C=O)cc(OC)n1 + [CH3] (methyl radical)	3.380

**COc1cc(Cc2ccccc2)nc(F)n1**

bond	radicals formed	enthalpy of homolysis (eV)
C-F	COc1cc(Cc2ccccc2)n[c]n1 + [F] (fluorine atom)	5.616
C-H	COc1[c]c(Cc2ccccc2)nc(F)n1 + [H] (hydrogen atom)	5.109
C-H	COc1cc(Cc2cc[c]cc2)nc(F)n1 + [H] (hydrogen atom)	4.900
C-H	COc1cc(Cc2[c]cccc2)nc(F)n1 + [H] (hydrogen atom)	4.892
C-H	COc1cc(Cc2c[c]ccc2)nc(F)n1 + [H] (hydrogen atom)	4.889
C-O	C[O] (methoxy radical) + Fc1n[c]cc(Cc2ccccc2)n1	4.673
C-H	[CH2]Oc1cc(Cc2ccccc2)nc(F)n1 + [H] (hydrogen atom)	4.305
C-C	[CH2]c1cc(OC)nc(F)n1 + [c]1ccccc1 (phenyl radical)	4.065
C-C	COc1c[c]nc(F)n1 + [CH2]c1ccccc1 (benzyl radical)	3.931
C-H	COc1cc([CH]c2ccccc2)nc(F)n1 + [H] (hydrogen atom)	3.685
C-O	[CH3] (methyl radical) + [O]c1cc(Cc2ccccc2)nc(F)n1	3.531

**COc1cc(F)nc(N)n1**

bond	radicals formed	enthalpy of homolysis (eV)
C-F	COc1c[c]nc(N)n1 + [F] (fluorine atom)	5.529
C-H	COc1[c]c(F)nc(N)n1 + [H] (hydrogen atom)	5.178
C-N	COc1cc(F)n[c]n1 + [NH2] (amino radical)	4.877
C-O	C[O] (methoxy radical) + Nc1n[c]cc(F)n1	4.625
N-H	COc1cc(F)nc([NH])n1 + [H] (hydrogen atom)	4.526
C-H	[CH2]Oc1cc(F)nc(N)n1 + [H] (hydrogen atom)	4.298
C-O	[CH3] (methyl radical) + Nc1nc([O])cc(F)n1	3.410

**COc1cc(O)nc(C(C)C)n1**

bond	radicals formed	enthalpy of homolysis (eV)
C-H	COc1[c]c(O)nc(C(C)C)n1 + [H] (hydrogen atom)	5.114
C-O	COc1c[c]nc(C(C)C)n1 + [OH] (hydroxyl radical)	5.052
C-O	C[O] (methoxy radical) + CC(C)c1n[c]cc(O)n1	4.604
C-H	[CH2]C(C)c1nc(O)cc(OC)n1 + [H] (hydrogen atom)	4.443
O-H	COc1cc([O])nc(C(C)C)n1 + [H] (hydrogen atom)	4.431
C-C	COc1cc(O)n[c]n1 + C[CH]C (isopropyl radical)	4.369
C-H	[CH2]Oc1cc(O)nc(C(C)C)n1 + [H] (hydrogen atom)	4.291
C-H	COc1cc(O)nc([C](C)C)n1 + [H] (hydrogen atom)	3.737
C-O	[CH3] (methyl radical) + CC(C)c1nc([O])cc(O)n1	3.470
C-C	C[CH]c1nc(O)cc(OC)n1 + [CH3] (methyl radical)	3.393

**COc1cc(S(C)(=O)=O)nc(OC(C)=O)n1**

bond	radicals formed	enthalpy of homolysis (eV)
C-H	COc1[c]c(S(C)(=O)=O)nc(OC(C)=O)n1 + [H] (hydrogen atom)	5.179
C-O	C[O] (methoxy radical) + CC(=O)Oc1n[c]cc(S(C)(=O)=O)n1	4.688
C-H	[CH2]S(=O)(=O)c1cc(OC)nc(OC(C)=O)n1 + [H] (hydrogen atom)	4.548
C-O	COc1cc(S(C)(=O)=O)n[c]n1 + CC([O])=O	4.410
C-H	[CH2]Oc1cc(S(C)(=O)=O)nc(OC(C)=O)n1 + [H] (hydrogen atom)	4.322
C-H	[CH2]C(=O)Oc1nc(OC)cc(S(C)(=O)=O)n1 + [H] (hydrogen atom)	4.287
C-C	COc1cc(S(C)(=O)=O)nc(O[C]=O)n1 + [CH3] (methyl radical)	4.072
C-O	COc1cc(S(C)(=O)=O)nc([O])n1 + C[C]=O (acetyl radical)	3.718
C-O	[CH3] (methyl radical) + CC(=O)Oc1nc([O])cc(S(C)(=O)=O)n1	3.606
C-S	COc1c[c]nc(OC(C)=O)n1 + C[S](=O)=O	3.321
C-S	COc1cc([S](=O)=O)nc(OC(C)=O)n1 + [CH3] (methyl radical)	3.214